Isomers (computed, isolated molecules, 298.15 K, ±0.19 kcal/mol)

**C5H9BrS**

isomer: ΔH relative to the lowest isomer listed (kcal/mol)
- S[C@@H]1CC[C@@H](Br)C1: 0.0
- S[C@@H]1CC[C@H](Br)C1: 0.1

**C6H10FNO**

- COC/C=C/C=N/CF: 0.0
- COC/C=C\C=N\CF: 2.0
- COC/C=C/C=N\CF: 4.2
- COC/C=C\C=N/CF: 7.0

**C6H12N2S**

- C1C[C@@H]2SCNC[C@@H]2N1: 0.0
- C1C[C@@H]2SCNC[C@H]2N1: 0.9